Calculated positions (nm) and forces (kJ/mol/nm, ±9), distorted molecules. Atoms in the order of the SMILES, hydrogens last

# C#CC[C@H]1O[C@@H]1c1ccc([N+](=O)[O-])cc1

Energy above the relaxed shape: 152.0 kJ/mol

Positions:
C1 -0.2815 0.2507 0.2513
C2 -0.2881 0.1324 0.2295
C3 -0.2915 -0.0108 0.2008
C4 -0.1596 -0.0578 0.1451
O5 -0.1630 -0.2184 0.0531
C6 -0.1354 -0.0614 0.0005
C7 0.0010 -0.0464 -0.0555
C8 0.0249 0.0502 -0.1531
C9 0.1526 0.0688 -0.2041
C10 0.2549 -0.0112 -0.1561
N11 0.3905 0.0079 -0.2093
O12 0.4792 -0.0638 -0.1655
O13 0.4063 0.0946 -0.2940
C14 0.2340 -0.1090 -0.0600
C15 0.1059 -0.1261 -0.0097
H16 -0.2767 0.3549 0.2711
H17 -0.3143 -0.0665 0.2917
H18 -0.3701 -0.0331 0.1285
H19 -0.0733 -0.0449 0.2095
H20 -0.2166 -0.0300 -0.0642
H21 -0.0566 0.1113 -0.1894
H22 0.1736 0.1431 -0.2795
H23 0.3168 -0.1695 -0.0264
H24 0.0858 -0.2025 0.0641

Forces:
C1 18 48 7
C2 164 -44 -76
C3 -97 -639 -154
C4 37 -1583 -1806
O5 372 5303 961
C6 -389 -2648 966
C7 -70 51 73
C8 -81 -17 8
C9 81 23 -34
C10 -14 13 -13
N11 -8 13 -23
O12 -3 -5 8
O13 2 -2 2
C14 -13 6 11
C15 50 0 68
H16 -12 -20 1
H17 -9 38 -4
H18 -9 11 35
H19 4 -507 -50
H20 12 -24 47
H21 11 -3 -3
H22 -7 -11 11
H23 -9 2 -3
H24 -30 -6 -32

# OB(O)CC=S

Energy above the relaxed shape: 54.5 kJ/mol

Positions:
O1 -0.2004 -0.0345 -0.0770
B2 -0.0904 -0.0238 -0.0029
O3 -0.0848 -0.0990 0.1237
C4 0.0250 0.0786 -0.0333
C5 0.1579 0.0229 -0.0178
S6 0.2255 -0.0165 0.1191
H7 -0.2611 -0.1001 -0.0411
H8 -0.0018 -0.0912 0.1696
H9 0.0048 0.1055 -0.1450
H10 0.0012 0.1636 0.0259
H11 0.2216 0.0028 -0.1010

Forces:
O1 -392 -198 -464
B2 602 -1530 3949
O3 -1021 1000 -2927
C4 -1439 -210 -3761
C5 306 282 -388
S6 854 -476 2087
H7 38 122 12
H8 518 277 96
H9 518 -85 1772
H10 174 734 652
H11 -156 84 -1027

# C=C/C=C\N[C@H](N)C=C

Energy above the relaxed shape: 439.7 kJ/mol

Positions:
C1 0.1667 -0.1926 0.3218
C2 0.1231 -0.1279 0.2168
C3 -0.0056 -0.0651 0.2300
C4 -0.0720 0.0197 0.1361
N5 0.0085 0.0677 0.0100
C6 -0.0876 0.0814 -0.1071
N7 -0.1337 -0.0287 -0.1748
C8 0.0009 0.1715 -0.2093
C9 0.0027 0.1309 -0.3357
H10 0.2636 -0.2434 0.3036
H11 0.1045 -0.2377 0.3947
H12 0.1707 -0.0993 0.1312
H13 -0.0854 -0.0841 0.3039
H14 -0.1632 0.0556 0.1312
H15 0.0807 0.0182 -0.0237
H16 -0.1745 0.1488 -0.0714
H17 -0.0672 -0.0819 -0.1929
H18 -0.1960 -0.0842 -0.0988
H19 0.0480 0.2431 -0.1715
H20 0.0665 0.2134 -0.3993
H21 -0.0522 0.0729 -0.3877

Forces:
C1 2977 -2767 -791
C2 -3266 1774 1625
C3 -4871 2507 -2374
C4 9673 -3216 -1622
N5 -6754 1657 2581
C6 2086 5380 634
N7 -9927 2264 4421
C8 -6053 -8310 -1559
C9 5802 8080 1163
H10 -418 354 730
H11 -494 394 837
H12 1829 243 -1725
H13 1238 -538 452
H14 -4147 1565 437
H15 3140 -2537 -595
H16 1222 -1134 -417
H17 7316 -6049 -2331
H18 1615 1281 -2468
H19 3902 5686 2814
H20 -1336 -2366 979
H21 -3535 -4268 -2794

# O=CBCCO

Energy above the relaxed shape: 34.4 kJ/mol

Positions:
O1 0.2080 0.0731 -0.0952
C2 0.1794 -0.0260 -0.0289
B3 0.0506 -0.0991 -0.0812
C4 -0.0913 -0.0441 -0.0473
C5 -0.0927 0.0759 0.0448
O6 -0.0200 0.0377 0.1615
H7 0.2434 -0.0558 0.0560
H8 0.0641 -0.1913 -0.1556
H9 -0.1461 -0.0233 -0.1396
H10 -0.1460 -0.1269 -0.0003
H11 -0.1947 0.1045 0.0715
H12 -0.0501 0.1508 0.0021
H13 -0.0101 0.1144 0.2182

Forces:
O1 -7 1 11
C2 13 -8 -1
B3 11 -6 -1
C4 -64 -84 48
C5 -2632 -4435 2477
O6 41 -68 124
H7 -7 5 -14
H8 2 9 5
H9 -7 -4 -10
H10 1 -2 -25
H11 -57 -90 29
H12 2698 4672 -2643
H13 9 10 2

# C=Cc1cc([S@](C)=O)on1

Energy above the relaxed shape: 29.8 kJ/mol

Positions:
C1 -0.2153 -0.1592 -0.2163
C2 -0.1013 -0.1992 -0.1629
C3 -0.0113 -0.1104 -0.0891
C4 -0.0290 0.0244 -0.0557
C5 0.0858 0.0481 0.0123
S6 0.1366 0.2113 0.0805
C7 0.1388 0.1573 0.2495
O8 0.0271 0.3012 0.0611
O9 0.1583 -0.0557 0.0258
N10 0.0953 -0.1647 -0.0361
H11 -0.2791 -0.2275 -0.2727
H12 -0.2525 -0.0592 -0.2057
H13 -0.0676 -0.3043 -0.1693
H14 -0.1084 0.0954 -0.0801
H15 0.0388 0.1263 0.2829
H16 0.2066 0.0729 0.2607
H17 0.1778 0.2392 0.3125

Forces:
C1 -930 -367 -569
C2 859 -786 305
C3 -1354 -1526 -297
C4 -108 1090 -303
C5 -1617 3089 381
S6 2136 -1945 -233
C7 -94 -78 1058
O8 -1956 1297 -316
O9 2094 -1841 817
N10 369 342 -303
H11 262 161 261
H12 46 344 -7
H13 -220 723 -87
H14 503 -446 100
H15 235 251 -197
H16 93 -71 -209
H17 -318 -237 -402

# C#C[C@H]1C[C@H]1/C=C\CCl

Energy above the relaxed shape: 23.2 kJ/mol

Positions:
C1 -0.3184 0.0707 -0.0092
C2 -0.2231 0.0563 0.0633
C3 -0.1080 0.0412 0.1482
C4 -0.0166 -0.0774 0.1291
C5 0.0303 0.0592 0.0882
C6 0.0419 0.0958 -0.0552
C7 0.1139 0.0297 -0.1463
C8 0.1968 -0.0924 -0.1087
Cl9 0.1239 -0.2369 -0.1936
H10 -0.4026 0.0821 -0.0727
H11 -0.1209 0.0766 0.2495
H12 -0.0427 -0.1460 0.0499
H13 0.0255 -0.1220 0.2179
H14 0.1008 0.1075 0.1547
H15 -0.0132 0.1835 -0.0872
H16 0.1135 0.0637 -0.2489
H17 0.2031 -0.1115 -0.0110
H18 0.2960 -0.0821 -0.1593

Forces:
C1 -14 0 -14
C2 27 -3 25
C3 -19 20 4
C4 -2 -6 -11
C5 6 12 9
C6 -58 136 -106
C7 258 -601 949
C8 51 1382 -5511
Cl9 123 142 385
H10 -6 -1 -1
H11 2 -6 -13
H12 -4 1 3
H13 4 -6 10
H14 -6 -3 -3
H15 -23 10 21
H16 151 -189 -11
H17 178 -700 3484
H18 -666 -186 779